**Geometry (calculated, gas phase, Å, at the energy minimum)**

CC(=O)Oc1cccc(/C=C/CC(C)C)c1, C14H18O2

Rotational constants (GHz): 1.034, 0.192, 0.173

34
C14H18O2
H -3.494 -4.843 0.279
C -2.568 -4.533 0.763
C -2.083 -3.195 0.220
H -2.842 -2.437 0.439
H -0.947 5.461 1.219
H -0.001 -3.499 0.686
H 1.524 -1.934 -0.200
H -1.821 -5.308 0.582
C 1.188 2.619 -0.386
C 0.848 -1.113 0.019
C -0.788 -2.779 0.927
C 0.034 5.825 0.926
O 2.055 4.558 1.255
C -0.335 -1.399 0.575
H 0.430 6.500 1.676
H -0.077 6.348 -0.022
H -2.821 -3.536 -1.788
C 0.976 4.674 0.748
H 3.999 1.623 -1.945
C 3.064 1.564 -1.406
H -1.037 -0.599 0.789
C 2.383 2.729 -1.084
H 2.768 3.701 -1.352
H -2.746 -4.484 1.838
H -0.953 -2.837 2.008
H -1.549 -2.313 -1.694
C -1.891 -3.264 -1.289
H -0.264 1.376 0.535
H -1.143 -4.021 -1.538
C 1.348 0.219 -0.342
O 0.429 3.752 -0.093
H 3.094 -0.578 -1.294
C 2.553 0.324 -1.038
C 0.667 1.397 -0.013

CC(=O)Oc1cccc(/C=C\CC(C)C)c1, C14H18O2

Rotational constants (GHz): 0.605, 0.416, 0.261

34
C14H18O2
H 1.871 3.898 -1.412
H -0.723 0.083 -2.564
H -4.254 0.173 -1.351
C 1.579 -1.200 2.830
H -0.286 -1.290 -0.594
H -1.960 0.564 -0.462
H -1.989 -1.049 -3.051
H -2.354 0.670 -2.920
C -1.587 -1.720 1.050
C 2.060 1.800 -1.116
H -1.593 -2.407 -0.950
C 0.798 0.287 1.109
H 3.629 -0.973 3.414
C 0.547 -0.766 1.990
C 2.429 3.064 -1.832
C -1.343 -1.488 -0.410
O 2.337 1.923 0.211
C -0.771 -1.419 2.070
H -3.929 -1.558 -1.414
C 3.097 0.401 1.858
H -1.075 -1.722 3.066
C -3.674 -0.630 -0.897
C 2.839 -0.624 2.763
H -2.516 -2.217 1.306
O 1.595 0.816 -1.619
C -1.785 -0.145 -2.473
H 1.388 -2.003 3.529
C 2.066 0.840 1.046
H 2.208 2.956 -2.887
C -2.180 -0.354 -1.017
H 4.069 0.866 1.787
H 0.011 0.679 0.484
H 3.487 3.269 -1.687
H -3.989 -0.724 0.142